Enthalpies of isomers (computed, isolated molecules, 298.15 K):

C5H7NOS (±0.8 kJ/mol):

isomer,ΔH relative to the lowest isomer listed (kJ/mol)
N#C[C@@H](S)C[C@@H]1CO1,0.0
N#C[C@@H](S)C[C@H]1CO1,0.9

C3H5NOS (±1.2 kJ/mol):

isomer,ΔH relative to the lowest isomer listed (kJ/mol)
CC(=S)C(N)=O,0.0
CSCN=C=O,27.7
O=C1NC[C@@H]1S,55.0
N#CCOCS,104.4
C[S@@](=O)CC#N,118.1
O=C[C@@H]1N[C@H]1S,154.5
SC1=NOCC1,186.6
O=C[C@@H]1C[N@@]1S,209.4

C7H8O3 (±0.8 kJ/mol):

isomer,ΔH relative to the lowest isomer listed (kJ/mol)
CC#C[C@@H]1O[C@@H]1CC(=O)O,0.0
CC#C[C@@H]1O[C@H]1CC(=O)O,3.9

C11H9N7O3S (±4 kJ/mol):

isomer,ΔH relative to the lowest isomer listed (kJ/mol)
NS(=O)(=O)c1ccn(C(=O)Nc2nccc3ncncc23)n1,0.0
NS(=O)(=O)c1cccc2cc(NC(=O)c3cn[nH]n3)nnc12,86.5
C#Cc1ncncc1S(=O)(=O)Nc1nnncc1NC(C)=O,335.5